# Calculated effects of one substituent (gas phase, 298.15 K, ±0.6 kcal/mol)

## Addition of bromine to the C=C bond with BrBr

substituent: molecule; product; reaction enthalpy (kcal/mol)
dimethylphosphino: CC(=O)C1=CC1P(C)C; CC(=O)C1(Br)C(Br)C1P(C)C; -48.8
methyl: CC(=O)C1=CC1C; CC(=O)C1(Br)C(C)C1Br; -48.6
2-oxopropyl: CC(=O)CC1C=C1C(C)=O; CC(=O)CC1C(Br)C1(Br)C(C)=O; -49.9
methoxycarbonyl: COC(=O)C1C=C1C(C)=O; COC(=O)C1C(Br)C1(Br)C(C)=O; -44.6
difluoromethyl: CC(=O)C1=CC1C(F)F; CC(=O)C1(Br)C(Br)C1C(F)F; -44.4
H: CC(=O)C1=CC1; CC(=O)C1(Br)CC1Br; -48.9

## Bond dissociation enthalpy

substituent: molecule; product; bond dissociation enthalpy (kcal/mol)
aminomethyl: CC(=O)Oc1cccc(NC(=O)CCN)c1; CC(=O)Oc1c[c]cc(NC(=O)CCN)c1 + [H]; 112.9
H: CC(=O)Nc1cccc(OC(C)=O)c1; CC(=O)Nc1c[c]cc(OC(C)=O)c1 + [H]; 113.0
hydroxy: CC(=O)Oc1cccc(NC(=O)CO)c1; CC(=O)Oc1c[c]cc(NC(=O)CO)c1 + [H]; 113.2
methylsulfonyl: CC(=O)Oc1cccc(NC(=O)CS(C)(=O)=O)c1; CC(=O)Oc1c[c]cc(NC(=O)CS(C)(=O)=O)c1 + [H]; 113.3
cyclopropyl: CC(=O)Oc1cccc(NC(=O)CC2CC2)c1; CC(=O)Oc1c[c]cc(NC(=O)CC2CC2)c1 + [H]; 113.0
hydroxymethyl: CC(=O)Oc1cccc(NC(=O)CCO)c1; CC(=O)Oc1c[c]cc(NC(=O)CCO)c1 + [H]; 113.1
ethyl: CCCC(=O)Nc1cccc(OC(C)=O)c1; CCCC(=O)Nc1c[c]cc(OC(C)=O)c1 + [H]; 113.1
carboxy: CC(=O)Oc1cccc(NC(=O)CC(=O)O)c1; CC(=O)Oc1c[c]cc(NC(=O)CC(=O)O)c1 + [H]; 113.2
tert-butyl: CC(=O)Oc1cccc(NC(=O)CC(C)(C)C)c1; CC(=O)Oc1c[c]cc(NC(=O)CC(C)(C)C)c1 + [H]; 113.1
methylthio: CSCC(=O)Nc1cccc(OC(C)=O)c1; CSCC(=O)Nc1c[c]cc(OC(C)=O)c1 + [H]; 113.1
isopropyl: CC(=O)Oc1cccc(NC(=O)CC(C)C)c1; CC(=O)Oc1c[c]cc(NC(=O)CC(C)C)c1 + [H]; 113.0
mercapto: CC(=O)Oc1cccc(NC(=O)CS)c1; CC(=O)Oc1c[c]cc(NC(=O)CS)c1 + [H]; 113.1

hydroxy: C#CCC(=O)CO; C#C[CH]C(=O)CO + [H]; 83.9
hydroxymethyl: C#CCC(=O)CCO; C#C[CH]C(=O)CCO + [H]; 83.8
aminomethyl: C#CCC(=O)CCN; C#C[CH]C(=O)CCN + [H]; 84.1
cyclopropyl: C#CCC(=O)CC1CC1; C#C[CH]C(=O)CC1CC1 + [H]; 84.3
carbamoyl: C#CCC(=O)CC(N)=O; C#C[CH]C(=O)CC(N)=O + [H]; 83.7
ethynyl: C#CCC(=O)CC#C; C#C[CH]C(=O)CC#C + [H]; 84.8
cyano: C#CCC(=O)CC#N; C#C[CH]C(=O)CC#N + [H]; 85.1
trifluoromethyl: C#CCC(=O)CC(F)(F)F; C#C[CH]C(=O)CC(F)(F)F + [H]; 83.9
phenyl: C#CCC(=O)Cc1ccccc1; C#C[CH]C(=O)Cc1ccccc1 + [H]; 84.6
methylsulfonyl: C#CCC(=O)CS(C)(=O)=O; C#C[CH]C(=O)CS(C)(=O)=O + [H]; 84.4
acetyl: C#CCC(=O)CC(C)=O; C#C[CH]C(=O)CC(C)=O + [H]; 85.1
methoxycarbonyl: C#CCC(=O)CC(=O)OC; C#C[CH]C(=O)CC(=O)OC + [H]; 85.0